# Conformers, calculated (isolated molecules, atoms numbered as in the SMILES, hydrogens last, ±0.4 kJ/mol)

## CC(C)[C@@H](Oc1ccccc1)Oc1cc2onnc2c(CCO)n1

conformer: shape | energy above the lowest (kJ/mol)
1: C1-C2-C4-O5 177°; C2-C4-O5-C6 -167°; C4-O5-C6-C7 6°; C2-C4-O12-C13 117°; C4-O12-C13-C14 173° | 0.0
2: C1-C2-C4-O5 59°; C2-C4-O5-C6 -167°; C4-O5-C6-C7 -104°; C2-C4-O12-C13 153°; C4-O12-C13-C14 166°; hydrogen bond O23-H···N18 2.03 Å | 2.3
3: C1-C2-C4-O5 -56°; C2-C4-O5-C6 -164°; C4-O5-C6-C7 -7°; C2-C4-O12-C13 84°; C4-O12-C13-C14 -179° | 4.8
4: C1-C2-C4-O5 -175°; C2-C4-O5-C6 -163°; C4-O5-C6-C7 169°; C2-C4-O12-C13 -59°; C4-O12-C13-C14 -26°; hydrogen bond O23-H···N24 2.07 Å | 5.4
5: C1-C2-C4-O5 178°; C2-C4-O5-C6 -167°; C4-O5-C6-C7 5°; C2-C4-O12-C13 111°; C4-O12-C13-C14 178° | 5.5

## O=C1OC[C@@H](C(F)(F)F)[C@@H]1Br

conformer: shape; energy above the lowest (kJ/mol)
1: C4-C5-C6-F7 -62°; 0.0
2: C4-C5-C6-F7 -177°; 3.9

15
O=C1OC[C@@H](C(F)(F)F)[C@@H]1Br conformer 1, 0.0 kJ/mol
O -2.432 -0.957 1.289
C -1.328 -0.616 1.004
O -0.237 -1.401 1.159
C 0.954 -0.731 0.732
C 0.494 0.445 -0.135
C 0.425 0.076 -1.600
F 1.629 -0.267 -2.064
F -0.013 1.104 -2.332
F -0.401 -0.953 -1.819
C -0.892 0.722 0.420
Br -0.801 1.990 1.887
H 1.565 -1.447 0.192
H 1.490 -0.376 1.610
H 1.161 1.300 -0.057
H -1.616 1.109 -0.286

15
O=C1OC[C@@H](C(F)(F)F)[C@@H]1Br conformer 2, 3.9 kJ/mol
O -1.301 0.138 2.870
C -0.712 -0.076 1.860
O 0.164 -1.099 1.712
C 0.687 -1.151 0.381
C 0.437 0.241 -0.211
C 0.286 0.200 -1.711
F 0.136 1.414 -2.232
F -0.773 -0.532 -2.081
F 1.368 -0.356 -2.271
C -0.805 0.685 0.539
Br -0.939 2.578 0.823
H 0.160 -1.926 -0.175
H 1.741 -1.399 0.444
H 1.269 0.906 0.017
H -1.719 0.377 0.034

## C#CCC(=O)Cl

1: C2-C3-C4-O5 1°; 0.0
2: C2-C3-C4-O5 119°; 2.4

9
C#CCC(=O)Cl conformer 1, 0.0 kJ/mol
C -1.645 1.459 0.498
C -0.685 0.860 0.088
C 0.473 0.135 -0.410
C 0.594 -1.256 0.172
O -0.125 -1.790 0.940
Cl 2.043 -2.080 -0.468
H -2.493 1.983 0.860
H 1.401 0.662 -0.185
H 0.438 0.028 -1.495

9
C#CCC(=O)Cl conformer 2, 2.4 kJ/mol
C 0.286 -1.769 1.195
C -0.124 -0.763 0.678
C -0.621 0.449 0.039
C 0.256 0.889 -1.115
O -0.084 0.994 -2.244
Cl 1.908 1.293 -0.608
H 0.651 -2.654 1.654
H -0.649 1.264 0.763
H -1.622 0.297 -0.362

## CN(C)[C@@H](CC=O)CB(O)O

conformer: shape | energy above the lowest (kJ/mol)
1: C1-N2-C4-C5 -57°; N2-C4-C5-C6 -166°; C4-C5-C6-O7 71°; N2-C4-C8-B9 50°; C4-C8-B9-O10 158°; hydrogen bond O11-H···N2 1.86 Å | 0.0
2: C1-N2-C4-C5 165°; N2-C4-C5-C6 -45°; C4-C5-C6-O7 132°; N2-C4-C8-B9 65°; C4-C8-B9-O10 58° | 22.5
3: C1-N2-C4-C5 -73°; N2-C4-C5-C6 -131°; C4-C5-C6-O7 -7°; N2-C4-C8-B9 161°; C4-C8-B9-O10 176°; hydrogen bond O11-H···O7 1.88 Å | 23.7
4: C1-N2-C4-C5 162°; N2-C4-C5-C6 -48°; C4-C5-C6-O7 -98°; N2-C4-C8-B9 167°; C4-C8-B9-O10 -31° | 32.3
5: C1-N2-C4-C5 60°; N2-C4-C5-C6 48°; C4-C5-C6-O7 -130°; N2-C4-C8-B9 85°; C4-C8-B9-O10 35° | 35.1

## C=CCCSSCC(=O)OC

1: C1-C2-C3-C4 -123°; C2-C3-C4-S5 59°; C3-C4-S5-S6 49°; C4-S5-S6-C7 85°; S5-S6-C7-C8 -84° | 0.0
2: C1-C2-C3-C4 126°; C2-C3-C4-S5 -57°; C3-C4-S5-S6 -48°; C4-S5-S6-C7 -91°; S5-S6-C7-C8 74° | 1.1
3: C1-C2-C3-C4 118°; C2-C3-C4-S5 60°; C3-C4-S5-S6 63°; C4-S5-S6-C7 -93°; S5-S6-C7-C8 -53° | 1.6
4: C1-C2-C3-C4 116°; C2-C3-C4-S5 177°; C3-C4-S5-S6 173°; C4-S5-S6-C7 89°; S5-S6-C7-C8 -78° | 2.2
5: C1-C2-C3-C4 -116°; C2-C3-C4-S5 -176°; C3-C4-S5-S6 176°; C4-S5-S6-C7 90°; S5-S6-C7-C8 -77° | 2.8

## O[C@@H]([C@@H]1C[C@@H]2CCCS[C@H]2C1)N1CCc2nocc21

1: H20-O1-C2-C3 -60°; O1-C2-C3-C4 -56°; O1-C2-N12-C13 63°; C4 on C5 equatorial; C11 on C10 equatorial | 0.0
2: H20-O1-C2-C3 -69°; O1-C2-C3-C4 66°; O1-C2-N12-C13 60°; C4 on C5 equatorial; C11 on C10 equatorial | 2.4
3: H20-O1-C2-C3 171°; O1-C2-C3-C4 52°; O1-C2-N12-C13 -57°; C4 on C5 equatorial; C11 on C10 equatorial | 3.7
4: H20-O1-C2-C3 85°; O1-C2-C3-C4 60°; O1-C2-N12-C13 179°; C4 on C5 equatorial; C11 on C10 equatorial | 8.1
5: H20-O1-C2-C3 -68°; O1-C2-C3-C4 -39°; O1-C2-N12-C13 -179°; C4 on C5 equatorial; C11 on C10 equatorial | 8.7